## Geometry, calculated (gas phase, Å, at the energy minimum)

20
C7H8ClNO3
C -0.1397 -0.5963 -0.2815
O -1.1567 -0.4411 -1.1709
O 1.2939 2.4522 -1.3906
C -0.3877 1.2865 2.0831
H -0.9393 2.0895 2.5544
H -0.9237 0.3461 2.1472
H 0.3337 2.5219 0.6336
H 1.5475 0.2536 0.6034
N -0.0760 1.6060 0.7551
H 0.6079 -2.2658 0.8852
C 1.2523 1.2644 -1.2151
H -2.5978 -1.6958 -1.9586
H 2.1293 0.8676 -2.8072
Cl 1.0855 1.0288 3.1752
C 0.6798 0.6049 0.0271
O 1.7584 0.3665 -2.0697
C -1.1637 -2.5662 -0.4846
C -0.0970 -1.8728 0.1736
H -1.4420 -3.5988 -0.3771
C -1.7645 -1.6513 -1.2826

Structure: O=C(O)[C@@H](NCCl)c1ccco1

15
C3H5FN2O4
O -0.2577 -1.6950 -1.5795
O 0.8344 0.1634 2.3911
C 0.5608 -1.2795 -0.8097
H 1.1102 0.6286 0.0381
O 0.0810 -1.7794 1.7660
C -1.0914 1.8349 -0.1109
H -2.1373 2.1142 -0.1884
H 1.8954 -2.5050 -1.2638
N -0.9810 0.4309 -0.0437
H -1.5060 -0.0798 -0.7392
C 0.3158 -0.1090 0.1310
N 0.4399 -0.6343 1.5586
H -0.6274 2.2941 0.7582
F -0.4396 2.3606 -1.2329
O 1.8030 -1.7449 -0.6750

Structure: O=C(O)[C@@H](NCF)[N+](=O)[O-]

18
C3H8BNO5
O -2.1231 0.0913 -0.3063
H 0.3050 -2.1635 -2.0102
H -1.9331 -0.4576 -2.5063
O -0.4680 2.4744 0.3540
C 0.2687 -0.2258 -0.2123
C -1.0847 -0.1618 -0.8605
H 0.9410 0.3736 -0.8345
H -0.5749 0.0212 1.6118
N 0.2729 0.3147 1.1405
H 1.5047 -1.4123 1.5352
O 1.5439 -2.1240 0.8835
C 0.3968 1.7526 1.2086
O 0.8048 -2.5472 -1.2865
H 0.2575 2.0424 2.2510
H -1.3705 2.1943 0.5326
B 0.8868 -1.7168 -0.2214
H 1.3997 2.0337 0.8936
O -1.0272 -0.4893 -2.1727

Structure: O=C(O)[C@@H](NCO)B(O)O

21
C6H11NO3
H -2.2422 -1.5990 1.4274
H 1.7322 1.2831 0.8093
H -0.4753 -0.9752 -1.2616
H 2.3828 -0.7020 2.1438
C -0.1747 0.4997 0.0860
H 0.0630 3.3252 -1.4040
C -2.2199 -0.7295 -0.2808
C 2.1585 -0.6895 -0.0749
O -2.6822 -0.8358 1.0440
C 1.2645 0.3453 0.5455
N -0.7729 -0.7550 -0.3189
H -2.6492 0.2031 -0.6580
C -0.2095 1.5130 -1.0478
H -0.7599 0.9014 0.9153
O 0.0693 2.7587 -0.6218
H 1.7321 -1.3538 -0.8113
H -2.5780 -1.5537 -0.9007
H 0.9245 -1.6076 1.5090
H 3.1912 -0.4259 -0.2411
C 1.6768 -0.8528 1.3420
O -0.4313 1.2500 -2.2013

Structure: O=C(O)[C@@H](NCO)C1CC1

19
C5H9NO4
C 1.2010 0.1780 -1.1434
H -1.6879 -1.1701 1.7726
H 0.6691 -0.1122 1.3984
C 2.2963 1.0132 -0.6675
O 2.2720 -0.3992 -0.3994
C -1.1840 0.6880 1.7416
H -1.9553 1.1061 1.0853
C -0.1468 0.1645 -0.4451
O -1.2704 -1.9466 0.0632
O -1.6430 -0.4562 2.4196
H 3.0594 1.3214 -1.3696
H -0.9713 1.4130 2.5240
C -0.8401 -1.1653 -0.7463
H -0.7652 0.9258 -0.9311
H -1.4022 -2.2150 -2.1857
O -0.9481 -1.3704 -2.0700
N 0.0017 0.4946 0.9414
H 2.1372 1.6375 0.1993
H 1.1776 -0.1071 -2.1874

Structure: O=C(O)[C@@H](NCO)[C@H]1CO1